Reaction enthalpies from bond strengths, calculated (isolated molecules, 298.15 K, bond dissociation enthalpies in kJ/mol, ±2 kJ/mol)

C=Cc1cccc(C(=O)CC(C)(C)C)c1 + F → CC(C)(C)CF + C=Cc1cccc(C=O)c1
Broken: C-C in C=Cc1cccc(C(=O)CC(C)(C)C)c1 350.4, F-H in F 570.3
Formed: C-F in CC(C)(C)CF 477.7, C-H in C=Cc1cccc(C=O)c1 380.7
ΔH = 920.7 - 858.4 = 62.3 kJ/mol

C=CCCC=CCCl + Br → ClCC=CBr + C=CCC
Broken: C-C in C=CCCC=CCCl 426.6, Br-H in Br 364.7
Formed: C-Br in ClCC=CBr 336.4, C-H in C=CCC 425.1
ΔH = 791.3 - 761.5 = 29.8 kJ/mol